# Conformers, calculated (isolated molecules, atoms numbered as in the SMILES, hydrogens last, ±0.4 kJ/mol)

## CO[C@H]1O[C@H](C(C)(C)C)[C@@H](N)C[C@]1(Br)NC(=O)Nc1nnsn1

conformer: shape | relative energy (kJ/mol)
- 1: C1-O2-C3-O4 67°; O4-C5-C6-C7 -57°; C5-C10-N11-H39 -170°; C12-C13-N15-C16 -60°; C13-N15-C16-O17 1°; hydrogen bond N15-H···N23 1.98 Å | 0.0
- 2: C1-O2-C3-O4 131°; O4-C5-C6-C7 -66°; C5-C10-N11-H39 -62°; C12-C13-N15-C16 179°; C13-N15-C16-O17 11°; hydrogen bond N15-H···N20 1.95 Å | 3.9
- 3: C1-O2-C3-O4 64°; O4-C5-C6-C7 -76°; C5-C10-N11-H39 63°; C12-C13-N15-C16 51°; C13-N15-C16-O17 -14°; hydrogen bond N15-H···N23 2.00 Å | 4.2
- 4: C1-O2-C3-O4 71°; O4-C5-C6-C7 65°; C5-C10-N11-H39 59°; C12-C13-N15-C16 -164°; C13-N15-C16-O17 -133°; O2 on C3 axial; C6 on C5 equatorial; N11 on C10 equatorial; Br14 on C13 equatorial; N15 on C13 axial; hydrogen bond N18-H···O4 1.92 Å | 7.5
- 5: C1-O2-C3-O4 68°; O4-C5-C6-C7 163°; C5-C10-N11-H39 -176°; C12-C13-N15-C16 47°; C13-N15-C16-O17 -18°; O2 on C3 axial; C6 on C5 equatorial; N11 on C10 equatorial; Br14 on C13 equatorial; N15 on C13 axial | 8.5

## CC[C@H]1C[C@H]2C[C@H](Cl)CC[C@]2(NC(=O)Nc2ccoc2)N1

- 1: C1-C2-C3-C4 178°; C10-C11-N12-C13 -78°; C11-N12-C13-O14 9°; N12-C13-N15-C16 -5°; C13-N15-C16-C17 71°; C4 on C5 equatorial; Cl8 on C7 axial; N12 on C11 axial; N21 on C11 equatorial; hydrogen bond N21-H···O14 2.25 Å | 0.0
- 2: C1-C2-C3-C4 179°; C10-C11-N12-C13 -80°; C11-N12-C13-O14 11°; N12-C13-N15-C16 -13°; C13-N15-C16-C17 154°; C4 on C5 equatorial; Cl8 on C7 axial; N12 on C11 axial; N21 on C11 equatorial; hydrogen bond N21-H···O14 2.23 Å | 0.3
- 3: C1-C2-C3-C4 179°; C10-C11-N12-C13 -79°; C11-N12-C13-O14 11°; N12-C13-N15-C16 -176°; C13-N15-C16-C17 175°; C4 on C5 equatorial; Cl8 on C7 axial; N12 on C11 axial; N21 on C11 equatorial; hydrogen bond N21-H···O14 2.24 Å | 0.7
- 4: C1-C2-C3-C4 66°; C10-C11-N12-C13 -78°; C11-N12-C13-O14 12°; N12-C13-N15-C16 -176°; C13-N15-C16-C17 177°; C4 on C5 equatorial; Cl8 on C7 axial; N12 on C11 axial; N21 on C11 equatorial; hydrogen bond N21-H···O14 2.27 Å | 0.9
- 5: C1-C2-C3-C4 -63°; C10-C11-N12-C13 -69°; C11-N12-C13-O14 -9°; N12-C13-N15-C16 5°; C13-N15-C16-C17 -148°; C4 on C5 equatorial; Cl8 on C7 axial; N12 on C11 axial; N21 on C11 equatorial; hydrogen bond N21-H···O14 2.23 Å | 6.3

## CC[C@H]1C[C@H]2C[C@@H](Cl)CC[C@]2(NC(=O)Nc2ccoc2)N1

- 1: C1-C2-C3-C4 175°; C10-C11-N12-C13 -60°; C11-N12-C13-O14 149°; N12-C13-N15-C16 -178°; C13-N15-C16-C17 -3°; C4 on C5 equatorial; Cl8 on C7 equatorial; N12 on C11 axial; N21 on C11 equatorial; hydrogen bond N15-H···N21 1.96 Å | 0.0
- 2: C1-C2-C3-C4 66°; C10-C11-N12-C13 -78°; C11-N12-C13-O14 9°; N12-C13-N15-C16 -177°; C13-N15-C16-C17 175°; C4 on C5 equatorial; Cl8 on C7 equatorial; N12 on C11 axial; N21 on C11 equatorial; hydrogen bond N21-H···O14 2.24 Å | 4.8
- 3: C1-C2-C3-C4 66°; C10-C11-N12-C13 -69°; C11-N12-C13-O14 -10°; N12-C13-N15-C16 175°; C13-N15-C16-C17 -177°; C4 on C5 equatorial; Cl8 on C7 equatorial; N12 on C11 axial; N21 on C11 equatorial; hydrogen bond N21-H···O14 2.21 Å | 5.4
- 4: C1-C2-C3-C4 -62°; C10-C11-N12-C13 -59°; C11-N12-C13-O14 151°; N12-C13-N15-C16 -175°; C13-N15-C16-C17 -10°; C4 on C5 equatorial; Cl8 on C7 equatorial; N12 on C11 axial; N21 on C11 equatorial; hydrogen bond N15-H···N21 1.98 Å | 7.8
- 5: C1-C2-C3-C4 178°; C10-C11-N12-C13 -69°; C11-N12-C13-O14 -10°; N12-C13-N15-C16 176°; C13-N15-C16-C17 17°; C4 on C5 equatorial; Cl8 on C7 equatorial; N12 on C11 axial; N21 on C11 equatorial; hydrogen bond N21-H···O14 2.19 Å | 11.5

## CC[C@H]1C[C@H]2C[C@@H](Cl)CC[C@@]2(NC(=O)Nc2ccoc2)N1

- 1: C1-C2-C3-C4 179°; C10-C11-N12-C13 -60°; C11-N12-C13-O14 -11°; N12-C13-N15-C16 176°; C13-N15-C16-C17 -176°; C4 on C5 equatorial; Cl8 on C7 equatorial; N12 on C11 equatorial; N21 on C11 axial | 0.0
- 2: C1-C2-C3-C4 -179°; C10-C11-N12-C13 66°; C11-N12-C13-O14 12°; N12-C13-N15-C16 -176°; C13-N15-C16-C17 -19°; C4 on C5 equatorial; Cl8 on C7 equatorial; N12 on C11 equatorial; N21 on C11 axial; hydrogen bond N21-H···O14 2.19 Å | 0.5
- 3: C1-C2-C3-C4 69°; C10-C11-N12-C13 -61°; C11-N12-C13-O14 -12°; N12-C13-N15-C16 175°; C13-N15-C16-C17 15°; C4 on C5 equatorial; Cl8 on C7 equatorial; N12 on C11 equatorial; N21 on C11 axial | 5.5
- 4: C1-C2-C3-C4 -178°; C10-C11-N12-C13 -69°; C11-N12-C13-O14 10°; N12-C13-N15-C16 -176°; C13-N15-C16-C17 -9°; C4 on C5 equatorial; Cl8 on C7 equatorial; N12 on C11 equatorial; N21 on C11 axial | 8.5
- 5: C1-C2-C3-C4 178°; C10-C11-N12-C13 -84°; C11-N12-C13-O14 9°; N12-C13-N15-C16 -173°; C13-N15-C16-C17 175° | 14.9

## CC[C@H]1C[C@@H]2C[C@H](Cl)CC[C@]2(NC(=O)Nc2ccoc2)N1

- 1: C1-C2-C3-C4 68°; C10-C11-N12-C13 -53°; C11-N12-C13-O14 151°; N12-C13-N15-C16 179°; C13-N15-C16-C17 -176°; C4 on C5 axial; Cl8 on C7 axial; N12 on C11 axial; N21 on C11 equatorial; hydrogen bond N15-H···N21 2.05 Å | 0.0
- 2: C1-C2-C3-C4 -63°; C10-C11-N12-C13 -74°; C11-N12-C13-O14 6°; N12-C13-N15-C16 178°; C13-N15-C16-C17 -2°; C4 on C5 equatorial; Cl8 on C7 equatorial; N12 on C11 equatorial; N21 on C11 axial; hydrogen bond N21-H···O14 2.24 Å | 8.5
- 3: C1-C2-C3-C4 66°; C10-C11-N12-C13 -91°; C11-N12-C13-O14 -142°; N12-C13-N15-C16 178°; C13-N15-C16-C17 -177°; C4 on C5 equatorial; Cl8 on C7 equatorial; N12 on C11 equatorial; N21 on C11 axial | 10.9
- 4: C1-C2-C3-C4 66°; C10-C11-N12-C13 69°; C11-N12-C13-O14 -10°; N12-C13-N15-C16 175°; C13-N15-C16-C17 17°; C4 on C5 equatorial; Cl8 on C7 equatorial; N12 on C11 equatorial; N21 on C11 axial | 11.4
- 5: C1-C2-C3-C4 176°; C10-C11-N12-C13 -52°; C11-N12-C13-O14 151°; N12-C13-N15-C16 180°; C13-N15-C16-C17 -177°; hydrogen bond N15-H···N21 2.05 Å | 12.9

## C=C(C)/C=C/C(=O)CF

- 1: C1-C2-C4-C5 -180°; C4-C5-C6-O7 0°; C5-C6-C8-F9 1° | 0.0
- 2: C1-C2-C4-C5 -179°; C4-C5-C6-O7 -168°; C5-C6-C8-F9 38° | 6.1
- 3: C1-C2-C4-C5 -180°; C4-C5-C6-O7 0°; C5-C6-C8-F9 -179° | 7.8
- 4: C1-C2-C4-C5 -180°; C4-C5-C6-O7 -180°; C5-C6-C8-F9 180° | 9.2
- 5: C1-C2-C4-C5 33°; C4-C5-C6-O7 2°; C5-C6-C8-F9 0° | 14.2